Conformers, computed (isolated molecules, atoms numbered as in the SMILES, hydrogens last, ±0.1 kcal/mol):

CC(=O)[C@@H](Br)Cc1ccccc1:

{"conformer": "1", "shape": "C1-C2-C4-Br5 84°; C2-C4-C6-C7 72°; C4-C6-C7-C8 84°", "relative_energy_kcal_per_mol": 0.00}
{"conformer": "2", "shape": "C1-C2-C4-Br5 -25°; C2-C4-C6-C7 -55°; C4-C6-C7-C8 89°", "relative_energy_kcal_per_mol": 1.01}
{"conformer": "3", "shape": "C1-C2-C4-Br5 72°; C2-C4-C6-C7 174°; C4-C6-C7-C8 100°", "relative_energy_kcal_per_mol": 1.09}
{"conformer": "4", "shape": "C1-C2-C4-Br5 -73°; C2-C4-C6-C7 59°; C4-C6-C7-C8 60°", "relative_energy_kcal_per_mol": 1.34}

CC(=O)[C@@H](Br)Cc1ccco1:

{"conformer": "1", "shape": "C1-C2-C4-Br5 81°; C2-C4-C6-C7 72°; C4-C6-C7-C8 -99°", "relative_energy_kcal_per_mol": 0.00}
{"conformer": "2", "shape": "C1-C2-C4-Br5 74°; C2-C4-C6-C7 178°; C4-C6-C7-C8 120°", "relative_energy_kcal_per_mol": 0.45}
{"conformer": "3", "shape": "C1-C2-C4-Br5 -70°; C2-C4-C6-C7 63°; C4-C6-C7-C8 98°", "relative_energy_kcal_per_mol": 1.08}
{"conformer": "4", "shape": "C1-C2-C4-Br5 -31°; C2-C4-C6-C7 -56°; C4-C6-C7-C8 -93°", "relative_energy_kcal_per_mol": 1.27}
{"conformer": "5", "shape": "C1-C2-C4-Br5 44°; C2-C4-C6-C7 -70°; C4-C6-C7-C8 76°", "relative_energy_kcal_per_mol": 1.95}

CC(=O)[C@@H](C)Br:

{"conformer": "1", "shape": "C1-C2-C4-C5 168°", "relative_energy_kcal_per_mol": 0.00}
{"conformer": "2", "shape": "C1-C2-C4-C5 -51°", "relative_energy_kcal_per_mol": 0.55}

CC(=O)C[C@@H](Br)CC#N:

{"conformer": "1", "shape": "C1-C2-C4-C5 174°; C2-C4-C5-Br6 172°; C4-C5-C7-C8 -51°", "relative_energy_kcal_per_mol": 0.00}
{"conformer": "2", "shape": "C1-C2-C4-C5 -158°; C2-C4-C5-Br6 71°; C4-C5-C7-C8 61°", "relative_energy_kcal_per_mol": 1.05}
{"conformer": "3", "shape": "C1-C2-C4-C5 164°; C2-C4-C5-Br6 -63°; C4-C5-C7-C8 58°", "relative_energy_kcal_per_mol": 1.51}
{"conformer": "4", "shape": "C1-C2-C4-C5 -180°; C2-C4-C5-Br6 169°; C4-C5-C7-C8 177°", "relative_energy_kcal_per_mol": 1.61}
{"conformer": "5", "shape": "C1-C2-C4-C5 150°; C2-C4-C5-Br6 152°; C4-C5-C7-C8 49°", "relative_energy_kcal_per_mol": 2.08}

CC(=O)C[C@@H](Br)CC(C)C:

{"conformer": "1", "shape": "C1-C2-C4-C5 169°; C2-C4-C5-Br6 166°; C4-C5-C7-C8 178°; C5-C7-C8-C9 -56°", "relative_energy_kcal_per_mol": 0.00}
{"conformer": "2", "shape": "C1-C2-C4-C5 -135°; C2-C4-C5-Br6 66°; C4-C5-C7-C8 179°; C5-C7-C8-C9 180°", "relative_energy_kcal_per_mol": 0.24}
{"conformer": "3", "shape": "C1-C2-C4-C5 43°; C2-C4-C5-Br6 59°; C4-C5-C7-C8 179°; C5-C7-C8-C9 -56°", "relative_energy_kcal_per_mol": 1.25}
{"conformer": "4", "shape": "C1-C2-C4-C5 112°; C2-C4-C5-Br6 -65°; C4-C5-C7-C8 58°; C5-C7-C8-C9 -179°", "relative_energy_kcal_per_mol": 1.55}
{"conformer": "5", "shape": "C1-C2-C4-C5 -78°; C2-C4-C5-Br6 172°; C4-C5-C7-C8 177°; C5-C7-C8-C9 -60°", "relative_energy_kcal_per_mol": 1.83}

CC(=O)C[C@@H](Br)CC(F)(F)F:

{"conformer": "1", "shape": "C1-C2-C4-C5 165°; C2-C4-C5-Br6 173°; C4-C5-C7-C8 -43°; C5-C7-C8-F9 69°", "relative_energy_kcal_per_mol": 0.00}
{"conformer": "2", "shape": "C1-C2-C4-C5 -150°; C2-C4-C5-Br6 68°; C4-C5-C7-C8 70°; C5-C7-C8-F9 -69°", "relative_energy_kcal_per_mol": 0.08}
{"conformer": "3", "shape": "C1-C2-C4-C5 169°; C2-C4-C5-Br6 -66°; C4-C5-C7-C8 61°; C5-C7-C8-F9 50°", "relative_energy_kcal_per_mol": 0.42}
{"conformer": "4", "shape": "C1-C2-C4-C5 176°; C2-C4-C5-Br6 168°; C4-C5-C7-C8 169°; C5-C7-C8-F9 -167°", "relative_energy_kcal_per_mol": 0.57}
{"conformer": "5", "shape": "C1-C2-C4-C5 156°; C2-C4-C5-Br6 150°; C4-C5-C7-C8 64°; C5-C7-C8-F9 57°", "relative_energy_kcal_per_mol": 0.85}